## Geometry (calculated, gas phase, Å, at the energy minimum)

28
C8H18Si2
H 0.67 -0.80 -2.49
H -2.70 0.51 0.30
H -0.87 -2.58 0.54
C -2.02 -1.39 2.01
H -2.27 -1.44 3.06
C -1.75 0.67 -0.21
C -0.76 -0.65 1.63
C 1.49 2.01 -0.92
H 1.18 -1.98 -1.29
H -0.92 1.13 -2.82
H 3.33 -0.05 0.72
H -0.26 -2.74 2.25
H 2.14 -1.09 1.50
C -0.65 0.15 0.37
C 2.30 -0.09 1.09
Si -1.90 1.60 -1.82
H 0.93 2.28 -1.82
H -2.86 -1.33 1.34
H 2.37 -0.93 -2.05
Si 1.11 0.29 -0.30
H -0.17 -0.29 2.46
H 1.28 2.75 -0.16
H 2.55 2.07 -1.17
H -1.71 3.05 -1.64
C -0.82 -2.16 1.53
C 1.35 -0.97 -1.66
H -3.26 1.37 -2.35
H 2.21 0.63 1.90

Structure: C[Si](C)(C)/C(=C\[SiH3])C1CC1

36
C15H19NSi
H -1.55 -0.25 3.56
C 0.93 -0.62 -4.04
H 2.48 -1.58 3.48
C 0.25 -0.61 -1.71
C 1.25 -0.57 -2.70
C -0.40 -0.75 -4.43
C -1.41 -0.82 -3.46
H 1.98 1.90 2.57
C -1.26 0.78 0.62
H -1.03 -1.89 3.16
C 2.13 -1.41 2.46
C 0.65 -0.56 -0.30
Si 0.69 -0.22 2.48
H 1.60 -1.05 -0.10
C 1.25 1.40 3.22
C -1.08 -0.76 -2.12
C 0.01 -0.00 0.74
H -0.35 -1.06 4.57
C -1.26 2.25 0.96
H -2.46 1.91 -0.89
H 0.42 2.08 3.38
H -0.66 1.97 -1.15
C -1.47 1.81 -0.46
H 2.29 -0.48 -2.39
C -0.74 -0.81 -5.82
H 1.86 -2.38 2.03
C -0.69 -0.92 3.54
H 1.71 -0.57 -4.80
H -2.10 2.65 1.51
N -1.01 -0.85 -6.95
H 2.97 -1.01 1.89
H -0.31 2.70 1.19
H -2.44 -0.94 -3.77
H -2.15 0.25 0.94
H 1.73 1.23 4.18
H -1.85 -0.83 -1.38

Structure: C[Si](C)(C)/C(=C/c1ccc(C#N)cc1)C1CC1

37
C14H19NO2Si
H 2.65 -1.72 3.68
C -1.82 -0.91 -1.01
C 2.51 -1.24 2.72
C 0.44 0.48 1.34
H -0.10 3.06 -2.50
C 1.40 -1.72 1.84
C -1.48 3.50 -0.93
H 0.85 -2.58 2.22
Si -0.17 -1.65 -0.54
H 3.19 -3.04 1.59
C -0.42 2.81 -1.50
H 0.47 -3.95 0.17
H 1.17 -0.63 -2.39
H -1.11 -3.51 0.81
H -2.75 3.81 0.76
C 2.83 -2.03 1.48
H 1.98 -2.05 -1.71
C -0.22 1.53 0.54
H -2.45 -0.79 -0.13
C -1.92 3.24 0.36
O -3.09 5.13 -1.20
C 0.20 1.83 -0.75
C -1.28 2.26 1.09
C 0.61 -0.81 0.97
H -2.33 -1.58 -1.70
C -0.46 -3.43 -0.06
H 0.61 -2.25 -2.81
N -2.16 4.54 -1.72
H -1.61 2.05 2.10
H 3.25 -1.48 0.65
H 2.75 -0.18 2.71
C 1.01 -1.64 -2.00
H 1.05 1.29 -1.16
H -1.73 0.07 -1.49
H 0.82 0.80 2.30
H -0.94 -3.96 -0.88
O -1.74 4.75 -2.85

Structure: C[Si](C)(C)/C(=C\c1ccc([N+](=O)[O-])cc1)C1CC1

34
C13H19NSi
C -0.05 -0.98 1.16
C 0.09 -0.33 -0.18
C -1.03 3.17 0.29
H -0.81 -1.76 1.20
H 1.23 -1.05 -3.96
C -0.40 0.90 -0.47
Si 0.96 -1.31 -1.52
C -1.20 1.79 0.39
C 1.19 -1.28 1.97
H -0.19 1.31 -1.45
H 2.94 -2.16 -0.27
C 2.78 -1.53 -1.14
C -1.80 4.02 1.08
C 0.15 -2.99 -1.61
H -0.30 3.59 -0.39
H 3.28 -2.00 -1.99
C -2.91 2.26 2.01
H -2.39 0.29 1.37
H -0.26 -0.27 -3.43
C 0.20 -0.25 2.44
C -2.18 1.34 1.27
H -1.66 5.09 1.03
H -0.42 -0.48 3.29
H 1.24 -2.22 2.49
H 0.24 -3.52 -0.65
H 3.27 -0.57 -0.97
H 0.50 0.79 2.37
H -3.67 1.93 2.70
N -2.73 3.59 1.94
H 2.13 -0.92 1.58
C 0.79 -0.44 -3.17
H -0.91 -2.91 -1.85
H 0.63 -3.61 -2.37
H 1.30 0.52 -3.17

Structure: C[Si](C)(C)/C(=C/c1ccncc1)C1CC1

25
C8H15BrSi
Br 0.69 2.05 -3.14
C 0.52 0.92 -1.59
H 0.58 -1.96 0.58
C -0.89 0.53 2.13
H 2.76 -0.90 0.36
Si -1.21 -0.23 0.45
C 3.00 0.91 -0.91
C -0.48 -1.94 0.34
H -0.99 -2.61 1.03
C -0.64 0.89 -0.94
H 1.75 0.52 0.87
C 1.77 0.16 -1.32
H -1.40 -0.06 2.90
H 2.90 1.98 -0.79
H -3.54 0.62 0.27
H -1.28 1.54 2.17
H -3.31 -0.80 -0.75
H -0.60 -2.35 -0.67
H -3.51 -0.99 0.99
C -3.06 -0.36 0.21
H 1.93 -0.68 -1.99
H -1.41 1.56 -1.33
C 2.30 0.03 0.08
H 3.94 0.59 -1.32
H 0.17 0.56 2.38

Structure: C[Si](C)(C)/C=C(/Br)C1CC1

25
C8H15BrSi
H 2.75 -0.67 -0.32
H -1.21 2.97 -3.29
C -1.11 2.06 -2.73
C -0.22 1.31 -0.44
C -0.45 0.11 0.09
H -1.17 -2.30 2.06
H 1.86 -0.95 3.20
C 1.27 -0.24 2.62
H -0.70 -3.02 0.52
C -2.30 1.56 -1.95
H -3.21 2.13 -1.99
C -0.32 -2.55 1.43
H -1.27 3.16 -0.82
H 0.28 -3.29 1.96
H 1.82 -2.04 -0.94
H -0.45 1.32 -3.15
Si 0.70 -1.04 1.03
H -1.47 -0.24 -0.07
H -2.43 0.49 -1.89
H 1.88 0.64 2.43
H 0.42 0.06 3.23
Br 1.50 2.14 -0.24
H 2.80 -2.22 0.52
C -1.13 2.16 -1.22
C 2.15 -1.53 -0.03

Structure: C[Si](C)(C)/C=C(\Br)C1CC1